Bond lengths and angles of O/N=C/[C@H]1NCCS1 (calculated, isolated molecules, atoms numbered as in the SMILES, hydrogens last)

bond: length (Å)
- O1-N2: 1.397
- N2=C3: 1.272
- C3-C4: 1.485
- C4-N5: 1.443
- N5-C6: 1.456
- C6-C7: 1.533
- C7-S8: 1.815
- S8-C4: 1.871

angle: value (degrees)
- O1-N2-C3: 110.7
- N2-C3-C4: 118.8
- C3-C4-N5: 112.3
- C3-C4-S8: 109.5
- N5-C4-S8: 107.3
- C4-N5-C6: 107.4
- N5-C6-C7: 108.7
- C6-C7-S8: 104.8
- C7-S8-C4: 92.0